## Enthalpies of isomers (computed, isolated molecules, 298.15 K)

### C13H9ClF3N3O3 (±0.3 kcal/mol)

| isomer | relative enthalpy (kcal/mol) |
| --- | --- |
| CC(=O)Nc1cc(/C=N\c2coc(Cl)c2)cc(OC(F)(F)F)n1 | 6.9 |
| CC(=O)Nc1cc(/C=N/c2coc(Cl)c2)cc(OC(F)(F)F)n1 | 0.0 |

### C8H13NS (±0.2 kcal/mol)

| isomer | relative enthalpy (kcal/mol) |
| --- | --- |
| C=C[C@H](N/C=C/S)C1CC1 | 1.8 |
| C=C[C@H](N/C=C\S)C1CC1 | 0.0 |

### C8H12O3 (±0.5 kcal/mol)

| isomer | relative enthalpy (kcal/mol) |
| --- | --- |
| C#CCC(=O)C[C@H](O)CCO | 49.7 |
| COCC(=O)CC(=O)C1CC1 | 41.2 |
| CCOCOCc1ccco1 | 39.5 |
| COC(=O)[C@H]1C[C@H]1/C=C/CO | 36.1 |
| COCCC(=O)/C=C/C(C)=O | 33.5 |
| C=C[C@H](O/C=C/CC)C(=O)O | 31.1 |
| C=C(C)[C@H](O)CC(=O)CC=O | 27.4 |
| C=C(C)C[C@H](C=O)C(=O)OC | 20.2 |
| C=C(C)/C=C(\O)CC(=O)OC | 19.7 |
| O=C[C@H](CC1CCC1)C(=O)O | 17.6 |
| C=CCC(=O)CCC(=O)OC | 14.3 |
| CC(=O)O[C@H]1CC[C@@H](C=O)C1 | 0.0 |